# Geometry and vibrations of CC(C)c1cccc(Oc2ccccc2)c1, C15H16O (calculated, isolated molecules, Å, at the energy minimum)

Vibrational wavenumbers, cm⁻¹: 14, 31, 44, 61, 126, 160, 226, 237, 246, 268, 304, 322, 330, 392, 419, 460, 472, 496, 562, 576, 588, 624, 659, 704, 714, 720, 775, 804, 836, 843, 895, 899, 910, 918, 933, 959, 974, 982, 988, 1000, 1018, 1019, 1044, 1090, 1096, 1098, 1141, 1164, 1170, 1176, 1184, 1206, 1251, 1280, 1296, 1324, 1343, 1351, 1351, 1378, 1403, 1421, 1476, 1491, 1492, 1497, 1509, 1512, 1527, 1530, 1633, 1638, 1652, 1654, 3031, 3032, 3036, 3104, 3109, 3114, 3118, 3176, 3184, 3185, 3191, 3195, 3202, 3207, 3213, 3213
Zero-point energy: 7.327 eV
Entropy at 298.15 K (vibrations below 60 cm^-1 counted as 60): 499.0 J/(mol K)
Rotational constants (GHz): 0.848, 0.337, 0.279

32
C15H16O
H 3.6755 0.2541 -1.5121
C 0.6539 -0.2770 3.3209
H -1.7001 3.1794 -1.9332
H -3.8048 -1.1294 -0.7415
C -2.1631 2.2350 -1.6831
C 2.6694 -2.1079 -0.5324
H 0.8147 -0.1946 4.3866
C -3.7191 0.4746 -2.1878
H 3.6277 -0.7097 0.7695
H -4.4665 0.0389 -2.8355
C -1.7954 1.5872 -0.5096
H -1.0548 2.0149 0.1507
H 0.0682 -0.5871 -0.4789
C 2.8012 0.3790 -0.8731
C 1.5491 -0.5568 1.0903
H 2.6294 -2.9160 0.1966
H 2.8642 1.3525 -0.3880
C -2.3941 0.3726 -0.1895
C -3.3552 -0.1875 -1.0208
C -0.6364 -0.2012 2.8143
H 2.7422 -0.4940 2.8696
C -0.8244 -0.3088 1.4424
H 1.7850 -2.1831 -1.1664
H 3.5470 -2.2529 -1.1626
H -1.4940 -0.0613 3.4558
C 2.7232 -0.7459 0.1574
O -2.1241 -0.2899 0.9856
C 0.2505 -0.4958 0.5837
H -3.4037 2.1943 -3.4361
H 1.9177 0.3791 -1.5127
C -3.1225 1.6841 -2.5265
C 1.7392 -0.4467 2.4664